**Proton affinities, computed (isolated molecules, 298.15 K, from a machine-learned potential, ±0.5 kcal/mol)**

COCC=COc1ccccc1

| ion formed | atom | proton affinity (kcal/mol) |
| --- | --- | --- |
| C[OH+]CC=COc1ccccc1 | O | 206.4 |

COCC=CP(C)C

| ion formed | atom | proton affinity (kcal/mol) |
| --- | --- | --- |
| COCC=C[PH+](C)C | P | 232.5 |
| C[OH+]CC=CP(C)C | O | 198.4 |

COCC=CSC

| ion formed | atom | proton affinity (kcal/mol) |
| --- | --- | --- |
| C[OH+]CC=CSC | O | 205.6 |
| COCC=C[SH+]C | S | 203.5 |

COCC=Cc1ccc(C#N)cc1

| ion formed | atom | proton affinity (kcal/mol) |
| --- | --- | --- |
| COCC=Cc1ccc(C#[NH+])cc1 | N | 200.0 |
| C[OH+]CC=Cc1ccc(C#N)cc1 | O | 193.1 |